Calculated geometry (gas phase, Å, at the energy minimum)

36
C12H17ClN4OS
C -0.69 -1.23 -2.03
N -0.80 0.58 2.22
C -0.90 -1.75 -0.65
H 0.27 -1.33 -2.52
C 3.37 2.23 2.04
H 0.27 -2.89 0.87
H 5.25 2.98 1.34
N -1.36 -0.86 0.38
H -3.93 -0.67 -3.77
H -1.56 1.23 2.06
C -3.77 -0.01 -2.92
H 4.53 3.04 -1.03
N -1.26 -0.40 3.16
C 2.08 1.84 1.70
H -2.14 -3.32 0.28
H 1.37 1.53 2.46
Cl -1.80 -4.10 -1.94
H -0.45 -0.72 3.68
C 3.85 2.70 -0.27
S 0.06 1.39 -0.18
H -1.64 -1.19 2.65
N -1.59 -0.66 -2.74
C -1.43 -3.16 -0.52
C 2.57 2.29 -0.62
H -2.16 -0.34 0.05
C -0.36 0.02 0.96
C 4.26 2.67 1.06
H -3.45 0.97 -3.26
C 1.68 1.86 0.36
H 0.74 -3.23 -0.87
O -2.80 -0.57 -2.04
H -4.68 0.07 -2.33
H 2.26 2.29 -1.66
C -0.01 -2.87 -0.17
H 3.67 2.21 3.08
H 0.55 -0.56 1.14

Structure: CO/N=C\[C@]1(N[C@H](NN)Sc2ccccc2)C[C@@H]1Cl

26
C9H15NO
H -4.14 2.69 -0.28
H -1.07 -0.74 0.11
C -3.55 3.13 0.52
H 0.39 -2.48 -1.19
H 0.95 0.42 1.77
H 1.07 0.45 -1.70
H 3.05 -1.00 -1.15
C 0.99 -1.77 1.57
O -2.16 2.93 0.30
H -3.70 4.20 0.55
C 0.35 -0.35 -1.45
C 2.08 -1.17 0.73
C -0.20 -0.09 -0.05
H -3.85 2.69 1.47
H 0.37 -2.53 1.12
C 0.83 -0.37 1.04
C -0.69 1.32 0.06
H 1.33 -1.92 -2.56
C 2.33 -1.67 -0.67
H 2.79 -2.66 -0.64
H 1.16 -1.91 2.63
N -1.92 1.55 0.25
H -0.46 -0.29 -2.17
H 0.03 2.14 -0.03
C 1.07 -1.69 -1.52
H 2.97 -0.87 1.28

Structure: CO/N=C/[C@H]1CCC[C@@H]2C[C@@H]21